**Geometry, computed (gas phase, Å, at the energy minimum)**

**N#C[C@H](CO)N(CC(=O)Nc1cccnc1)c1cnoc1, C13H13N5O3**

34
C13H13N5O3
N 3.34 -2.15 1.26
C 2.27 -1.92 1.63
C 0.91 -1.62 2.12
C 0.24 -2.88 2.66
O 0.13 -3.81 1.59
N 0.17 -0.90 1.09
C 0.06 -1.54 -0.22
C -0.13 -0.53 -1.35
O -0.77 -0.83 -2.34
N 0.50 0.65 -1.14
C 0.49 1.78 -1.97
C -0.01 1.81 -3.26
C 0.05 3.01 -3.95
C 0.61 4.13 -3.35
N 1.10 4.11 -2.11
C 1.04 2.96 -1.44
C -1.04 -0.35 1.54
C -1.28 0.36 2.75
N -2.51 0.78 2.83
O -3.13 0.38 1.66
C -2.24 -0.30 0.91
H 1.03 -0.94 2.97
H -0.74 -2.61 3.05
H 0.85 -3.28 3.47
H -0.17 -4.65 1.94
H 0.97 -2.10 -0.41
H -0.78 -2.24 -0.27
H 0.93 0.75 -0.23
H -0.44 0.92 -3.70
H -0.33 3.08 -4.96
H 0.66 5.07 -3.87
H 1.44 2.96 -0.43
H -0.61 0.58 3.57
H -2.60 -0.66 -0.04

Rotational constants (GHz): 0.467, 0.194, 0.168

**C[Si](C)(C)NC(=S)NCCO, C6H16N2OSSi**

27
C6H16N2OSSi
C 1.95 -0.43 -2.73
Si 1.77 -0.13 -0.89
C 2.81 1.33 -0.40
C 2.21 -1.67 0.04
N 0.04 0.23 -0.78
C -0.67 0.51 0.34
S 0.08 0.64 1.84
N -2.00 0.69 0.17
C -2.93 0.94 1.24
C -3.54 -0.33 1.82
O -2.58 -1.28 2.20
H 1.34 -1.27 -3.06
H 2.99 -0.67 -2.97
H 1.68 0.45 -3.31
H 2.50 2.23 -0.94
H 3.85 1.13 -0.64
H 2.73 1.52 0.67
H 3.25 -1.92 -0.13
H 1.60 -2.51 -0.29
H 2.06 -1.53 1.11
H -0.49 0.22 -1.64
H -2.38 0.45 -0.73
H -2.39 1.48 2.02
H -3.73 1.59 0.87
H -4.18 -0.04 2.66
H -4.18 -0.81 1.07
H -1.77 -0.82 2.45

Rotational constants (GHz): 1.525, 0.422, 0.409

**NC(=O)[C@H](N)c1ccccc1, C8H10N2O**

21
C8H10N2O
N -0.62 -1.37 2.45
C -0.87 -1.63 1.15
O -1.93 -2.02 0.72
C 0.32 -1.36 0.21
N 1.58 -1.42 0.94
C 0.11 -0.01 -0.43
C -0.76 0.11 -1.51
C -0.99 1.34 -2.10
C -0.35 2.48 -1.62
C 0.52 2.37 -0.54
C 0.75 1.13 0.06
H 0.27 -0.99 2.72
H -1.38 -1.41 3.11
H 0.23 -2.12 -0.57
H 2.33 -1.10 0.34
H 1.79 -2.37 1.20
H -1.26 -0.78 -1.88
H -1.66 1.42 -2.94
H -0.52 3.44 -2.08
H 1.02 3.25 -0.15
H 1.41 1.05 0.91

Rotational constants (GHz): 2.055, 0.782, 0.677